## Electron affinities of radicals, calculated (gas phase, 298.15 K, machine-learned potential, ±0.5 kcal/mol)

{"radical": "[CH2]C(=O)Nc1cccc(C2CC2)c1", "anion": "[CH2-]C(=O)Nc1cccc(C2CC2)c1", "electron_affinity_kcal_per_mol": 43.8}
{"radical": "[CH2]C(=O)Nc1cccc(C(C)C)c1", "anion": "[CH2-]C(=O)Nc1cccc(C(C)C)c1", "electron_affinity_kcal_per_mol": 44.1}
{"radical": "[CH2]C(=O)Nc1cccc(F)c1", "anion": "[CH2-]C(=O)Nc1cccc(F)c1", "electron_affinity_kcal_per_mol": 47.9}
{"radical": "[CH2]C(=O)Nc1cccc(Cl)c1", "anion": "[CH2-]C(=O)Nc1cccc(Cl)c1", "electron_affinity_kcal_per_mol": 48.9}
{"radical": "[CH2]C(=O)Nc1cccc(C(F)(F)F)c1", "anion": "[CH2-]C(=O)Nc1cccc(C(F)(F)F)c1", "electron_affinity_kcal_per_mol": 50.9}
{"radical": "[CH2]C(=O)Nc1cccc(C#N)c1", "anion": "[CH2-]C(=O)Nc1cccc(C#N)c1", "electron_affinity_kcal_per_mol": 53.5}
{"radical": "C#Cc1cccc([O])c1", "anion": "C#Cc1cccc([O-])c1", "electron_affinity_kcal_per_mol": 58.4}
{"radical": "CC(=O)[N]c1cccc(C(C)C)c1", "anion": "CC(=O)[N-]c1cccc(C(C)C)c1", "electron_affinity_kcal_per_mol": 61.3}
{"radical": "CC(=O)[N]c1cccc(C2CC2)c1", "anion": "CC(=O)[N-]c1cccc(C2CC2)c1", "electron_affinity_kcal_per_mol": 61.5}
{"radical": "CC(=O)[N]c1cccc(F)c1", "anion": "CC(=O)[N-]c1cccc(F)c1", "electron_affinity_kcal_per_mol": 66.4}
{"radical": "CC(=O)[N]c1cccc(Cl)c1", "anion": "CC(=O)[N-]c1cccc(Cl)c1", "electron_affinity_kcal_per_mol": 67.6}
{"radical": "CC(=O)[N]c1cccc(C(F)(F)F)c1", "anion": "CC(=O)[N-]c1cccc(C(F)(F)F)c1", "electron_affinity_kcal_per_mol": 70.4}
{"radical": "[C]#Cc1cccc(C2CC2)c1", "anion": "[C-]#Cc1cccc(C2CC2)c1", "electron_affinity_kcal_per_mol": 72.9}
{"radical": "CC(=O)[N]c1cccc(C#N)c1", "anion": "CC(=O)[N-]c1cccc(C#N)c1", "electron_affinity_kcal_per_mol": 74.0}
{"radical": "[C]#Cc1cccc(O)c1", "anion": "[C-]#Cc1cccc(O)c1", "electron_affinity_kcal_per_mol": 75.0}